Spiral of single atoms of B and N, B18N10, computed

Start (Å):
B -1.54 -0.07 -0.05
B -1.18 -1.61 -0.05
B 0.14 -2.35 0.12
N 1.68 -1.97 -0.05
N 2.69 -0.93 -0.02
B 2.95 0.61 0.02
B 2.70 1.96 -0.00
N 1.55 3.17 0.01
B 0.08 3.71 -0.02
B -1.53 3.62 0.00
N -2.91 2.95 0.07
B -3.94 1.77 -0.02
B -4.46 0.27 0.00
B -4.65 -1.24 0.03
N -3.98 -2.87 0.06
B -3.01 -4.01 -0.01
N -1.89 -4.87 0.09
N -0.26 -5.29 -0.07
B 1.39 -5.38 -0.09
B 2.89 -4.81 0.10
B 4.15 -3.94 -0.01
N 5.13 -2.75 -0.04
N 5.94 -1.29 -0.05
B 6.08 0.21 0.01
B 6.05 1.69 0.02
B 5.42 3.27 0.00
N 4.62 4.63 -0.11
B 3.45 5.80 0.11

Relaxed: B18N10
Energy released: 867 kcal/mol, ±2%

Spiral of single atoms of Ca, Ca29

Start (Å):
Ca -0.61 1.39 -0.02
Ca -2.47 -0.12 0.09
Ca -1.94 -2.55 0.06
Ca 0.15 -3.69 -0.01
Ca 2.54 -3.20 -0.07
Ca 4.34 -1.40 0.03
Ca 4.79 1.08 -0.00
Ca 3.99 3.44 0.12
Ca 2.34 5.16 -0.03
Ca 0.09 5.87 -0.10
Ca -2.33 5.87 0.06
Ca -4.57 4.65 0.15
Ca -6.19 2.88 0.03
Ca -7.03 0.44 0.08
Ca -7.23 -1.92 0.06
Ca -6.37 -4.25 0.10
Ca -4.94 -6.28 -0.02
Ca -2.90 -7.52 0.06
Ca -0.37 -8.31 -0.02
Ca 2.04 -8.40 -0.07
Ca 4.49 -7.62 0.04
Ca 6.47 -6.19 -0.07
Ca 8.17 -4.36 0.07
Ca 9.18 -2.08 0.09
Ca 9.57 0.45 0.03
Ca 9.32 2.86 0.06
Ca 8.63 5.24 0.04
Ca 7.14 7.27 -0.09
Ca 5.34 9.14 -0.02

Relaxed: Ca29
Energy released: 1716 kcal/mol, ±2%

Spiral of single atoms of Zn, Zn29

Start (Å):
Zn (-0.66, 1.22, 0.05); Zn (-2.18, -0.09, 0.05); Zn (-1.66, -2.12, -0.01); Zn (0.27, -3.21, -0.12); Zn (2.33, -2.77, -0.22); Zn (3.88, -1.35, 0.01); Zn (4.32, 0.98, 0.05); Zn (3.61, 2.90, -0.08); Zn (1.98, 4.48, -0.02); Zn (0.03, 5.21, 0.02); Zn (-2.08, 5.16, 0.03); Zn (-4.05, 4.14, 0.08); Zn (-5.58, 2.44, -0.04); Zn (-6.27, 0.50, -0.10); Zn (-6.33, -1.69, 0.06); Zn (-5.72, -3.89, -0.03); Zn (-4.39, -5.58, 0.02); Zn (-2.42, -6.75, -0.07); Zn (-0.30, -7.29, -0.06); Zn (1.97, -7.29, 0.03); Zn (4.04, -6.70, 0.00); Zn (5.68, -5.44, -0.02); Zn (7.25, -3.85, 0.05); Zn (8.20, -1.94, -0.00); Zn (8.46, 0.33, -0.10); Zn (8.32, 2.46, 0.00); Zn (7.58, 4.64, -0.11); Zn (6.28, 6.37, -0.19); Zn (4.69, 8.01, -0.00)

Relaxed: Zn29
Energy released: 531 kcal/mol, ±2%

Relaxed positions (Å):
Zn (0.93, 4.67, -2.99); Zn (-0.77, 2.53, -0.06); Zn (-0.96, -4.32, 0.12); Zn (0.74, -5.56, -1.32); Zn (2.18, -4.39, 1.97); Zn (1.16, -2.40, 3.38); Zn (1.01, -0.53, 0.52); Zn (1.59, 1.48, -0.94); Zn (2.96, 3.30, -2.04); Zn (1.75, 6.14, -1.11); Zn (-0.66, 4.96, -0.99); Zn (-1.35, 3.04, -2.58); Zn (1.02, 2.18, -3.29); Zn (-0.71, 0.59, -2.05); Zn (-0.81, -1.70, -0.97); Zn (-0.74, -2.04, 1.60); Zn (-0.26, -4.29, 2.71); Zn (0.36, -6.23, 1.29); Zn (2.81, -6.70, 0.81); Zn (3.09, -6.41, -1.69); Zn (1.26, -3.13, -0.34); Zn (3.56, -4.28, -0.23); Zn (3.09, -2.10, 1.18); Zn (1.85, -0.07, 3.09); Zn (3.48, 0.48, 1.00); Zn (1.33, 2.02, 1.86); Zn (4.27, 2.63, 0.14); Zn (3.77, 5.12, -0.01); Zn (1.32, 3.89, 0.20)

Heated to 2200 K, 1.5 ps at each temperature: Zn10, Zn3 and 16 Zn

Spring of single atoms of Al, Cl and H, Al8H8Cl8

Start (Å):
H 2.01 1.51 0.30
Al 0.68 2.31 0.59
Cl -0.92 2.31 1.06
H -2.11 1.35 1.31
Al -2.46 -0.14 1.79
Cl -1.80 -1.66 2.05
H -0.45 -2.39 2.36
Al 1.20 -2.18 2.77
Cl 2.14 -1.13 3.02
H 2.48 0.36 3.45
Al 1.63 1.73 3.62
Cl 0.14 2.49 3.99
H -1.32 2.02 4.30
Al -2.33 0.85 4.61
Cl -2.35 -0.71 5.01
H -1.52 -2.04 5.40
Al 0.01 -2.55 5.70
Cl 1.37 -2.07 6.03
H 2.38 -0.76 6.41
Al 2.44 0.70 6.83
Cl 1.34 2.12 7.13
H -0.19 2.51 7.44
Al -1.71 1.86 7.72
Cl -2.48 0.45 8.13

Relaxed: Al5H5Cl5 and Al3H3Cl3
Energy released: 64.2 eV, ±2%

Relaxed positions (Å):
H 2.99 0.84 1.02
Al 1.87 0.43 2.05
Cl 0.02 1.54 1.30
H -2.97 1.76 1.70
Al -1.86 0.96 2.47
Cl -2.09 -1.19 1.76
H -0.71 -3.88 1.86
Al -0.43 -2.53 2.61
Cl 1.35 -1.69 1.42
H 2.60 2.61 4.17
Al 2.05 0.83 4.55
Cl 0.41 1.75 5.77
H -2.36 2.04 6.00
Al -1.68 0.91 5.00
Cl -1.54 -0.97 6.21
H -0.03 -3.60 6.09
Al -0.02 -2.35 5.14
Cl 1.90 -1.27 5.66
H 3.54 0.93 5.37
Al 3.97 2.60 5.10
Cl 3.65 3.58 6.93
H -4.11 1.27 7.76
Al -4.08 1.95 6.33
Cl -4.27 0.40 4.75

Heated to 2200 K, 1.5 ps at each temperature: Al3H2Cl5, 2 AlHCl, 2 AlH2 and AlCl